Enthalpies of isomers (computed, gas phase, 298.15 K):

C8H15NO2 (±0.9 kJ/mol)

isomer: enthalpy above the lowest of these (kJ/mol)
- CC(=O)N[C@@H]1CCO[C@H](C)C1: 0.0
- CC(=O)N[C@@H]1CCO[C@@H](C)C1: 4.8

C9H8ClN5O (±1.1 kJ/mol)

- Cc1nnc(/N=C/c2cc(Cl)c(C)nn2)o1: 0.0
- Cc1nnc(/N=C\c2cc(Cl)c(C)nn2)o1: 25.7

C16H25NO2S (±1.3 kJ/mol)

- CC(=O)N[C@@]1(C)CC[C@@H]2CC[C@@H](C=O)[C@@]23CCSC[C@H]31: 0.0
- CC(=O)N[C@@]1(C)CC[C@@H]2CC[C@@H](C=O)[C@]23CCSC[C@@H]31: 17.2
- CC(=O)N[C@@]1(C)CC[C@@H]2CC[C@H](C=O)[C@@]23CCSC[C@H]31: 27.6
- CC(=O)N[C@@]1(C)CC[C@@H]2CC[C@H](C=O)[C@@]23CCSC[C@@H]31: 32.4

C4H4BrF3O (±1.7 kJ/mol)

- O[C@@H](Br)/C=C/C(F)(F)F: 0.0
- FC(F)(F)OC/C=C\Br: 15.4

C8H12N2 (±1.9 kJ/mol)

- Cc1nccc(C(C)C)n1: 0.0
- CCc1ccnc(CC)n1: 7.2
- Cc1cnc(C(C)C)nc1: 12.4
- CCc1cnc(CC)nc1: 18.8
- CC(C)(C)c1cncnc1: 31.9
- Cc1ccc(C(C)C)nn1: 100.3

C16H22N2O5 (±1.4 kJ/mol)

- COC(=O)[C@@]1([C@H](O)c2ccccc2)C[C@H](NCC(N)=O)CCO1: 0.0
- COC(=O)[C@@]1([C@@H](O)c2ccccc2)C[C@@H](NCC(N)=O)CCO1: 3.4
- COC(=O)[C@@]1([C@@H](O)c2ccccc2)C[C@H](NCC(N)=O)CCO1: 8.1
- COC(=O)[C@@]1([C@H](O)c2ccccc2)C[C@@H](NCC(N)=O)CCO1: 8.5